Tautomeric equilibria (calculated, isolated molecules, 298.15 K, ±0.02 eV)

| tautomer A | tautomer B | ΔH (A to B) (eV) | ΔG (A to B) (eV) |
| --- | --- | --- | --- |
| CC(O)=C1CCN(Br)C(=O)C1 | CC(=O)C1CCN(Br)C(=O)C1 | -0.443 | -0.454 |
| CC(O)=C1C=C(O)N(Br)CC1 | CC(=O)C1CCN(Br)C(=O)C1 | -1.064 | -1.091 |
| C=C(O)C1C=C(O)N(Br)CC1 | CC(=O)C1CCN(Br)C(=O)C1 | -1.287 | -1.335 |
| CC(=O)C1C=C(O)N(Br)CC1 | CC(=O)C1CCN(Br)C(=O)C1 | -0.787 | -0.806 |
| C=C(O)C1C=C(O)N(C#N)CC1 | CC(=O)C1CCN(C#N)C(=O)C1 | -1.225 | -1.255 |
| CC(O)=C1CCN(C#N)C(=O)C1 | CC(=O)C1CCN(C#N)C(=O)C1 | -0.416 | -0.427 |
| CC(O)=C1C=C(O)N(C#N)CC1 | CC(=O)C1CCN(C#N)C(=O)C1 | -1.026 | -1.029 |
| CC(=O)C1C=C(O)N(C#N)CC1 | CC(=O)C1CCN(C#N)C(=O)C1 | -0.726 | -0.730 |
| CC(O)=C1CCN(C(=O)O)C(=O)C1 | CC(=O)C1CCN(C(=O)O)C(=O)C1 | -0.416 | -0.422 |
| C=C(O)C1CCN(C(=O)O)C(=O)C1 | CC(=O)C1CCN(C(=O)O)C(=O)C1 | -0.458 | -0.477 |
| CC(=O)C1C=C(O)N(C(=O)O)CC1 | CC(=O)C1CCN(C(=O)O)C(=O)C1 | -0.818 | -0.801 |
| CC(O)=C1C=C(O)N(C(=O)O)CC1 | CC(=O)C1CCN(C(=O)O)C(=O)C1 | -1.038 | -1.038 |
| CC(O)=C1C=C(O)N(C(=N)O)CC1 | CC(=O)C1CCN(C(N)=O)C(=O)C1 | -1.819 | -1.826 |
| CC(O)=C1CCN(C(=N)O)C(=O)C1 | CC(=O)C1CCN(C(N)=O)C(=O)C1 | -1.230 | -1.246 |
| C=C(O)C1C=C(O)N(C(=N)O)CC1 | CC(=O)C1CCN(C(N)=O)C(=O)C1 | -2.104 | -2.134 |
| CC(=O)C1C=C(O)N(C(N)=O)CC1 | CC(=O)C1CCN(C(N)=O)C(=O)C1 | -0.788 | -0.810 |
| C=C(O)C1CCN(Cc2ccccc2)C(=O)C1 | CC(=O)C1CCN(Cc2ccccc2)C(=O)C1 | -0.443 | -0.496 |
| CC(=O)C1C=C(O)N(Cc2ccccc2)CC1 | CC(=O)C1CCN(Cc2ccccc2)C(=O)C1 | -0.999 | -1.007 |
| CC(O)=C1CCN(Cc2ccccc2)C(=O)C1 | CC(=O)C1CCN(Cc2ccccc2)C(=O)C1 | -0.469 | -0.466 |
| C=C(O)C1C=C(O)N(Cc2ccccc2)CC1 | CC(=O)C1CCN(Cc2ccccc2)C(=O)C1 | -1.508 | -1.545 |
| C=C(O)C1C=C(O)N(F)CC1 | CC(=O)C1CCN(F)C(=O)C1 | -1.062 | -1.069 |
| C=C(O)C1CCN(F)C(=O)C1 | CC(=O)C1CCN(F)C(=O)C1 | -0.452 | -0.454 |
| CC(O)=C1C=C(O)N(F)CC1 | CC(=O)C1CCN(F)C(=O)C1 | -0.839 | -0.819 |
| CC(O)=C1CCN(F)C(=O)C1 | CC(=O)C1CCN(F)C(=O)C1 | -0.461 | -0.439 |
| CC(O)=C1C=C(O)N(N)CC1 | CC(=O)C1CCN(N)C(=O)C1 | -1.142 | -1.192 |
| CC(=O)C1C=C(O)N(N)CC1 | CC(=O)C1CCN(N)C(=O)C1 | -0.839 | -0.881 |
| C=C(O)C1CCN(N)C(=O)C1 | CC(=O)C1CCN(N)C(=O)C1 | -0.472 | -0.491 |
| C=C(O)C1C=C(O)N(N)CC1 | CC(=O)C1CCN(N)C(=O)C1 | -1.363 | -1.435 |
| CC(O)=C1CCN(O)C(=O)C1 | CC(=O)C1CCN(O)C(=O)C1 | -0.448 | -0.456 |
| C=C(O)C1CCN(O)C(=O)C1 | CC(=O)C1CCN(O)C(=O)C1 | -0.436 | -0.496 |
| C=C(O)C1C=C(O)N(O)CC1 | CC(=O)C1CCN(O)C(=O)C1 | -1.427 | -1.476 |
| CC(O)=C1C=C(O)N(O)CC1 | CC(=O)C1CCN(O)C(=O)C1 | -1.195 | -1.212 |